**Conformers (calculated, gas phase, atoms numbered as in the SMILES, hydrogens last, ±0.1 kcal/mol)**

**C=CC[C@H]1CC[C@H](P(C)C)CC1**

conformer: shape, relative energy (kcal/mol)
1: C1-C2-C3-C4 120°; C2-C3-C4-C5 173°; C6-C7-P8-C9 169°; C3 on C4 equatorial; P8 on C7 equatorial, 0.00
2: C1-C2-C3-C4 113°; C2-C3-C4-C5 63°; C6-C7-P8-C9 169°; C3 on C4 equatorial; P8 on C7 equatorial, 0.52
3: C1-C2-C3-C4 115°; C2-C3-C4-C5 -62°; C6-C7-P8-C9 169°; C3 on C4 equatorial; P8 on C7 equatorial, 0.83
4: C1-C2-C3-C4 120°; C2-C3-C4-C5 173°; C6-C7-P8-C9 55°; C3 on C4 equatorial; P8 on C7 equatorial, 1.04
5: C1-C2-C3-C4 12°; C2-C3-C4-C5 70°; C6-C7-P8-C9 168°; C3 on C4 equatorial; P8 on C7 equatorial, 1.21

**C=CC[C@H]1CC[C@@H]([N+](=O)[O-])CC1**

1: C1-C2-C3-C4 119°; C2-C3-C4-C5 172°; C6-C7-N8-O9 59°; C3 on C4 equatorial; N8 on C7 axial, 0.00
2: C1-C2-C3-C4 112°; C2-C3-C4-C5 63°; C6-C7-N8-O9 -119°; C3 on C4 axial; N8 on C7 equatorial, 0.23
3: C1-C2-C3-C4 9°; C2-C3-C4-C5 71°; C6-C7-N8-O9 62°; C3 on C4 axial; N8 on C7 equatorial, 0.75
4: C1-C2-C3-C4 -117°; C2-C3-C4-C5 -66°; C6-C7-N8-O9 58°; C3 on C4 axial; N8 on C7 equatorial, 2.79
5: C1-C2-C3-C4 -116°; C2-C3-C4-C5 68°; C6-C7-N8-O9 73°, 3.77

**C=CC[C@H]1CC[C@H]([N+](=O)[O-])CC1**

1: C1-C2-C3-C4 119°; C2-C3-C4-C5 174°; C6-C7-N8-O9 -58°; C3 on C4 equatorial; N8 on C7 equatorial, 0.00
2: C1-C2-C3-C4 111°; C2-C3-C4-C5 63°; C6-C7-N8-O9 118°; C3 on C4 equatorial; N8 on C7 equatorial, 0.60
3: C1-C2-C3-C4 113°; C2-C3-C4-C5 -63°; C6-C7-N8-O9 118°; C3 on C4 equatorial; N8 on C7 equatorial, 0.82
4: C1-C2-C3-C4 13°; C2-C3-C4-C5 69°; C6-C7-N8-O9 -62°; C3 on C4 equatorial; N8 on C7 equatorial, 1.22
5: C1-C2-C3-C4 -121°; C2-C3-C4-C5 61°; C6-C7-N8-O9 -67°; C3 on C4 axial; N8 on C7 axial, 3.26